# Electron affinities of radicals, calculated (gas phase, 298.15 K, from a machine-learned potential, ±0.5 kcal/mol)

radical: anion, electron affinity (kcal/mol)
CC(C)C1=CC(Cl)=N[N]1: CC(C)c1cc(Cl)n[n-]1, 71.6